Calculated positions (Å) and forces (meV/Å, ±9), one bond to hydrogen stretched or pressed. Atoms in the order of the SMILES, hydrogens last

molecule,bond,relaxed length (Å),length (Å),"force on H, away from its neighbour (meV/Å)",energy above the relaxed shape (meV)
Fc1ccc([C@@H]2CC[C@H](F)C2)cc1,C6–H16,1.090,0.959,6309,363
NC[C@@H](O)/C=C\C=O,N1–H9,1.008,1.211,-4813,600
N=C(Cc1ccc(N)cc1)OCc1cccs1,C16–H31,1.077,1.184,-2858,169

## Fc1ccc([C@@H]2CC[C@H](F)C2)cc1

25
positions, forces
F 3.523 -3.323 0.441 -8 9 -5
C 2.578 -2.407 0.164 3 -4 -12
C 1.710 -2.018 1.170 -8 14 -13
C 0.736 -1.072 0.877 20 -28 5
C 0.625 -0.520 -0.403 20 -35 133
C -0.420 0.522 -0.700 -174 -1199 5933
C -0.191 1.845 0.068 -2 -22 69
C -1.595 2.398 0.299 -23 29 12
C -2.386 1.152 0.635 1 5 -8
F -2.047 0.763 1.941 -10 -1 -7
C -1.870 0.098 -0.331 -2 3 90
C 1.519 -0.941 -1.385 -38 30 5
C 2.503 -1.887 -1.113 18 -12 17
H 1.803 -2.450 2.155 1 -4 5
H 0.051 -0.760 1.655 0 4 -2
H -0.389 0.708 -1.640 192 1224 -6186
H 0.460 2.525 -0.477 1 -1 -13
H 0.278 1.633 1.028 9 17 14
H -1.656 3.149 1.085 -2 -15 -12
H -1.999 2.828 -0.621 5 -4 9
H -3.467 1.279 0.623 9 -3 7
H -1.918 -0.888 0.126 -10 -12 0
H -2.500 0.082 -1.220 6 3 -21
H 1.449 -0.524 -2.381 3 3 -20
H 3.201 -2.217 -1.868 -10 0 1

## NC[C@@H](O)/C=C\C=O

17
positions, forces
N -2.429 -0.224 -0.437 -3271 2694 -1236
C -1.150 0.480 -0.333 -92 223 33
C -0.040 -0.553 -0.519 -69 -44 -34
O -0.238 -1.244 -1.738 -20 -14 0
C 1.300 0.099 -0.587 26 29 25
C 2.076 0.459 0.447 -23 -4 -37
C 1.746 0.221 1.859 -14 -14 26
O 0.649 -0.095 2.276 17 5 -9
H -3.333 0.547 -0.670 3588 -3008 1137
H -2.646 -0.684 0.437 -197 154 80
H -1.091 1.201 -1.148 23 -7 -3
H -1.002 1.003 0.613 10 3 2
H -0.075 -1.244 0.328 9 -27 25
H -1.194 -1.375 -1.789 16 6 -14
H 1.651 0.284 -1.596 -3 -3 6
H 3.040 0.911 0.254 5 1 1
H 2.587 0.340 2.563 -4 7 -2

## N=C(Cc1ccc(N)cc1)OCc1cccs1

31
positions, forces
N 0.763 0.955 -0.775 11 31 68
C 0.386 1.270 0.394 31 -20 -59
C -0.962 1.049 1.037 -28 23 16
C -1.913 0.265 0.182 10 0 12
C -1.877 -1.129 0.177 -10 -17 -13
C -2.717 -1.868 -0.643 -26 33 -18
C -3.624 -1.226 -1.490 12 -18 -8
N -4.512 -1.968 -2.273 -10 56 -4
C -3.667 0.168 -1.490 4 -3 19
C -2.821 0.897 -0.664 1 17 -6
O 1.206 1.892 1.266 9 9 1
C 2.564 2.090 0.834 -21 -32 -9
C 3.396 0.870 1.043 16 -1 -8
C 3.684 -0.121 0.144 -7 26 37
C 4.487 -1.153 0.699 45 -72 14
C 4.791 -0.927 2.013 1477 -1525 1671
S 4.108 0.536 2.574 26 -36 41
H -0.006 0.510 -1.265 -24 -18 -16
H -0.786 0.545 1.989 0 1 -6
H -1.374 2.030 1.282 6 -19 -5
H -1.178 -1.646 0.822 6 1 4
H -2.678 -2.949 -0.625 4 -20 4
H -4.845 -1.483 -3.090 5 -14 22
H -4.185 -2.890 -2.505 8 -33 -7
H -4.370 0.682 -2.132 -2 1 -5
H -2.869 1.979 -0.681 3 -4 1
H 2.920 2.919 1.438 8 12 9
H 2.570 2.365 -0.218 -5 5 -1
H 3.308 -0.103 -0.867 6 -9 -1
H 4.822 -2.020 0.153 5 -5 0
H 5.439 -1.601 2.739 -1562 1631 -1751